## Bonds broken and formed (computed, gas phase, 298.15 K, bond dissociation enthalpies in kcal/mol, ±0.6 kcal/mol)

CS(=O)(=O)CC(=O)CC(N)=O + chloromethane (CCl) -> CC(=O)CC(N)=O + CS(=O)(=O)CCl: ΔH 2.1 kcal/mol
  broken: C-C in CS(=O)(=O)CC(=O)CC(N)=O 87.0, C-Cl in chloromethane (CCl) 83.6
  formed: C-C in CC(=O)CC(N)=O 86.1, C-Cl in CS(=O)(=O)CCl 82.4

CS(=O)(=O)CC(=O)CC1CC1 + water (O) -> CS(=O)(=O)CC(=O)O + methylcyclopropane (CC1CC1): ΔH -5.0 kcal/mol
  broken: C-C in CS(=O)(=O)CC(=O)CC1CC1 85.1, O-H in water (O) 118.6
  formed: C-O in CS(=O)(=O)CC(=O)O 110.2, C-H in methylcyclopropane (CC1CC1) 98.5